# Calculated isomers of C8H15NO2 (gas phase, 298.15 K, ±0.009 eV)

| isomer | relative enthalpy (eV) |
| --- | --- |
| C=CCC/C(=N\CCO)OC | 0.000 |
| C=CCC/C(=N/CCO)OC | 0.202 |